Ar on small clusters, the lowest of 8 relaxations from just above the surface (±0.03 eV), calculated

| on | energy gained (eV) | outcome |
| --- | --- | --- |
| block of (NaCl)36 | 0.07 | stays whole |
| block of (LiF)36 | 0.05 | stays whole |
| a flake of graphene (C54H18) | 0.09 | stays whole |
| block of (CaO)36 | 0.08 | stays whole |
| block of (MgO)36 | 0.06 | stays whole |

---

C6H6 on small clusters, the lowest of 8 relaxations from just above the surface (±0.03 eV)

| on | energy gained (eV) | outcome |
| --- | --- | --- |
| block of (NaCl)36 | 0.28 | stays whole |
| block of (LiF)36 | 0.27 | stays whole |
| a flake of graphene (C54H18) | 0.42 | stays whole |
| block of (CaO)36 | 0.44 | stays whole |
| block of (MgO)36 | 0.37 | stays whole |

---

Small molecules on a block of (CaO)36, the lowest of 8 relaxations from just above the surface (±3 kJ/mol)

molecule  energy gained (kJ/mol)  outcome
HCN       115                     reacts
HF        158                     reacts
H2        7                       stays whole
He        1                       stays whole
CH3OH     123                     reacts
SO2       202                     reacts
Br2       115                     stays whole
C2H2      40                      stays whole
H2O       84                      reacts
NH3       65                      stays whole
C2H4      25                      stays whole
HCl       206                     reacts
C6H6      43                      stays whole
Ar        7                       stays whole
Ne        2                       stays whole
C2H6      19                      stays whole
CH4       14                      stays whole
CO        18                      stays whole
CO2       32                      stays whole
H2S       127                     reacts
N2        13                      stays whole
Cl2       98                      stays whole

---

Small molecules on a block of (NaCl)36, the lowest of 8 relaxations from just above the surface (machine-learned potential, ±0.03 eV)

H2: energy gained 0.06 eV; outcome stays whole. C2H2: energy gained 0.21 eV; outcome stays whole. HCN: energy gained 0.28 eV; outcome stays whole. HCl: energy gained 0.24 eV; outcome stays whole. N2: energy gained 0.13 eV; outcome stays whole. H2S: energy gained 0.24 eV; outcome stays whole. Cl2: energy gained 0.20 eV; outcome stays whole. CO2: energy gained 0.26 eV; outcome stays whole. C2H6: energy gained 0.15 eV; outcome stays whole. C6H6: energy gained 0.28 eV; outcome stays whole. C2H4: energy gained 0.21 eV; outcome stays whole. SO2: energy gained 0.34 eV; outcome stays whole. H2O: energy gained 0.39 eV; outcome stays whole. NH3: energy gained 0.44 eV; outcome stays whole. Ar: energy gained 0.07 eV; outcome stays whole. CO: energy gained 0.17 eV; outcome stays whole. He: energy gained 0.01 eV; outcome stays whole. Ne: energy gained 0.03 eV; outcome stays whole. CH3OH: energy gained 0.44 eV; outcome stays whole. Br2: energy gained 0.26 eV; outcome stays whole. HF: energy gained 0.36 eV; outcome stays whole. CH4: energy gained 0.12 eV; outcome stays whole.